**Conformers of CN(CC#N)C[P@@](C)Oc1nnn(CS[C@@H]2CCN[C@@H](O)CC2)n1, calculated (gas phase, atoms numbered as in the SMILES, hydrogens last, ±0.1 kcal/mol)**

conformer,shape,energy above the lowest (kcal/mol)
1,C1-N2-C3-C4 52°; C1-N2-C6-P7 -68°; N2-C6-P7-C8 175°; C6-P7-O9-C10 166°; P7-O9-C10-N11 -158°,0.00
2,C1-N2-C3-C4 62°; C1-N2-C6-P7 152°; N2-C6-P7-C8 -42°; C6-P7-O9-C10 90°; P7-O9-C10-N11 69°,2.09
3,C1-N2-C3-C4 -65°; C1-N2-C6-P7 -91°; N2-C6-P7-C8 -45°; C6-P7-O9-C10 170°; P7-O9-C10-N11 -161°,3.87
4,C1-N2-C3-C4 -171°; C1-N2-C6-P7 82°; N2-C6-P7-C8 80°; C6-P7-O9-C10 179°; P7-O9-C10-N11 15°,4.03
5,C1-N2-C3-C4 -65°; C1-N2-C6-P7 -85°; N2-C6-P7-C8 -38°; C6-P7-O9-C10 175°; P7-O9-C10-N11 -165°,4.11